Bond strengths (calculated, gas phase, 298.15 K, from a machine-learned potential, ±0.03 eV):

CC(C)c1cccc(NC(=O)CO)c1

bond: radicals formed; bond dissociation enthalpy (eV)
C-H: CC(C)c1cc[c]c(NC(=O)CO)c1 + hydrogen atom, [H]; 4.915
C-H: CC(C)c1[c]ccc(NC(=O)CO)c1 + hydrogen atom, [H]; 4.903
C-H: CC(C)c1[c]c(NC(=O)CO)ccc1 + hydrogen atom, [H]; 4.892
C-H: CC(C)c1c[c]cc(NC(=O)CO)c1 + hydrogen atom, [H]; 4.890
C-N: CC(C)c1c[c]ccc1 + [NH]C(=O)CO; 4.819
O-H: CC(C)c1cccc(NC(=O)C[O])c1 + hydrogen atom, [H]; 4.552
C-H: [CH2]C(C)c1cccc(NC(=O)CO)c1 + hydrogen atom, [H]; 4.415
C-C: isopropyl radical, C[CH]C + O=C(CO)Nc1c[c]ccc1; 4.388
N-H: CC(C)c1cccc([N]C(=O)CO)c1 + hydrogen atom, [H]; 4.157
C-O: [CH2]C(=O)Nc1cccc(C(C)C)c1 + hydroxyl radical, [OH]; 3.977
C-H: C[C](C)c1cccc(NC(=O)CO)c1 + hydrogen atom, [H]; 3.768
C-N: CC(C)c1cccc([NH])c1 + O=[C]CO; 3.722
C-C: CC(C)c1cccc(N[C]=O)c1 + [CH2]O; 3.702
C-H: CC(C)c1cccc(NC(=O)[CH]O)c1 + hydrogen atom, [H]; 3.650
C-C: methyl radical, [CH3] + C[CH]c1cccc(NC(=O)CO)c1; 3.345

CC(C)c1cccc(NC(=O)CS(C)(=O)=O)c1

C-H: CC(C)c1cc[c]c(NC(=O)CS(C)(=O)=O)c1 + hydrogen atom, [H]; 4.940
C-N: CC(C)c1c[c]ccc1 + CS(=O)(=O)CC([NH])=O; 4.923
C-H: CC(C)c1[c]ccc(NC(=O)CS(C)(=O)=O)c1 + hydrogen atom, [H]; 4.914
C-H: CC(C)c1c[c]cc(NC(=O)CS(C)(=O)=O)c1 + hydrogen atom, [H]; 4.893
C-H: CC(C)c1[c]c(NC(=O)CS(C)(=O)=O)ccc1 + hydrogen atom, [H]; 4.879
C-H: [CH2]S(=O)(=O)CC(=O)Nc1cccc(C(C)C)c1 + hydrogen atom, [H]; 4.555
C-H: [CH2]C(C)c1cccc(NC(=O)CS(C)(=O)=O)c1 + hydrogen atom, [H]; 4.415
C-C: isopropyl radical, C[CH]C + CS(=O)(=O)CC(=O)Nc1c[c]ccc1; 4.391
C-H: CC(C)c1cccc(NC(=O)[CH]S(C)(=O)=O)c1 + hydrogen atom, [H]; 4.307
N-H: CC(C)c1cccc([N]C(=O)CS(C)(=O)=O)c1 + hydrogen atom, [H]; 4.232
C-C: CC(C)c1cccc(N[C]=O)c1 + [CH2]S(C)(=O)=O; 3.955
C-N: CC(C)c1cccc([NH])c1 + CS(=O)(=O)C[C]=O; 3.858
C-H: C[C](C)c1cccc(NC(=O)CS(C)(=O)=O)c1 + hydrogen atom, [H]; 3.772
C-C: methyl radical, [CH3] + C[CH]c1cccc(NC(=O)CS(C)(=O)=O)c1; 3.325
C-S: CC(C)c1cccc(NC(=O)C[S](=O)=O)c1 + methyl radical, [CH3]; 3.233
C-S: [CH2]C(=O)Nc1cccc(C(C)C)c1 + C[S](=O)=O; 3.008